# Isomers (calculated, gas phase, 298.15 K, from a machine-learned potential, ±0.19 kcal/mol)

## C5H9NOS

isomer: relative enthalpy (kcal/mol)
CC(=O)C/C=N/CS: 0.0
CC(=O)C/C=N\CS: 3.0

## C8H15NO

C=C[C@@H]1CCC[C@H](CO)N1: 0.0
C=C[C@@H]1CCC[C@@H](CO)N1: 2.4